**Vibrations of COc1cncc(SC)c1, C7H9NOS (calculated, gas phase, harmonic)**

Vibrational wavenumbers, cm⁻¹: 43, 96, 160, 167, 211, 240, 260, 284, 353, 426, 454, 462, 578, 578, 677, 715, 747, 868, 888, 910, 933, 977, 991, 1030, 1081, 1123, 1183, 1194, 1217, 1252, 1309, 1354, 1366, 1448, 1475, 1477, 1489, 1496, 1507, 1518, 1606, 1630, 3023, 3049, 3092, 3141, 3150, 3163, 3184, 3205, 3209
Zero-point energy: 395 kJ/mol
Entropy at 298.15 K (vibrations below 60 cm^-1 counted as 60): 410.3 J/(mol K)
Rotational constants (GHz): 2.270, 0.710, 0.545